Calculated conformers (gas phase, atoms numbered as in the SMILES, hydrogens last, ±0.4 kJ/mol):

**O=C(CC(F)(F)F)NCS**

conformer	shape	energy above the lowest (kJ/mol)
1	O1-C2-C3-C4 142°; C2-C3-C4-F5 -174°; O1-C2-N8-C9 5°; C2-N8-C9-S10 76°; N8-C9-S10-H16 -71°	0.0
2	O1-C2-C3-C4 123°; C2-C3-C4-F5 -52°; O1-C2-N8-C9 -8°; C2-N8-C9-S10 -76°; N8-C9-S10-H16 70°	0.3
3	O1-C2-C3-C4 19°; C2-C3-C4-F5 176°; O1-C2-N8-C9 11°; C2-N8-C9-S10 73°; N8-C9-S10-H16 -70°	8.0
4	O1-C2-C3-C4 -93°; C2-C3-C4-F5 -66°; O1-C2-N8-C9 -168°; C2-N8-C9-S10 71°; N8-C9-S10-H16 64°	19.2

16
O=C(CC(F)(F)F)NCS conformer 1, 0.0 kJ/mol
O 1.70 -0.21 0.79
C 0.55 -0.06 0.45
C -0.53 0.20 1.49
C -1.60 1.19 1.12
F -2.41 1.42 2.16
F -1.10 2.36 0.73
F -2.38 0.74 0.12
N 0.15 -0.12 -0.85
C 1.10 -0.49 -1.86
S 1.50 -2.27 -1.92
H -1.02 -0.74 1.75
H -0.02 0.57 2.38
H -0.83 -0.15 -1.06
H 0.69 -0.24 -2.83
H 2.02 0.06 -1.70
H 2.20 -2.26 -0.78

16
O=C(CC(F)(F)F)NCS conformer 2, 0.3 kJ/mol
O 0.66 1.68 0.56
C 0.45 0.66 -0.08
C 1.57 -0.31 -0.40
C 1.34 -1.71 0.09
F 1.03 -1.75 1.39
F 2.42 -2.47 -0.09
F 0.33 -2.31 -0.57
N -0.77 0.36 -0.59
C -1.90 1.18 -0.24
S -2.55 0.90 1.44
H 2.47 0.07 0.08
H 1.74 -0.36 -1.47
H -0.94 -0.58 -0.91
H -2.72 0.97 -0.92
H -1.62 2.22 -0.34
H -1.50 1.44 2.06

16
O=C(CC(F)(F)F)NCS conformer 3, 8.0 kJ/mol
O 0.85 0.75 -0.81
C 0.19 0.01 -0.12
C -1.05 -0.72 -0.62
C -1.14 -0.81 -2.12
F -2.21 -1.54 -2.46
F -1.28 0.38 -2.69
F -0.07 -1.40 -2.65
N 0.48 -0.25 1.19
C 1.48 0.56 1.84
S 0.95 2.25 2.24
H -1.94 -0.19 -0.27
H -1.09 -1.74 -0.23
H -0.22 -0.68 1.76
H 2.36 0.61 1.20
H 1.75 0.10 2.79
H 0.94 2.66 0.96

16
O=C(CC(F)(F)F)NCS conformer 4, 19.2 kJ/mol
O -0.47 1.71 1.63
C -0.17 0.83 0.85
C -0.12 1.10 -0.65
C -1.42 0.79 -1.34
F -1.71 -0.52 -1.31
F -1.36 1.14 -2.63
F -2.45 1.43 -0.80
N 0.09 -0.44 1.27
C 0.68 -1.50 0.51
S 2.46 -1.32 0.13
H 0.67 0.54 -1.15
H 0.07 2.16 -0.77
H 0.13 -0.51 2.28
H 0.20 -1.60 -0.45
H 0.53 -2.43 1.05
H 2.88 -1.38 1.40

**CNC[C@]1(F)CS1**

conformer	shape	energy above the lowest (kJ/mol)
1	C1-N2-C3-C4 -179°; N2-C3-C4-F5 177°	0.0
2	C1-N2-C3-C4 60°; N2-C3-C4-F5 53°	2.4
3	C1-N2-C3-C4 60°; N2-C3-C4-F5 -79°	5.0
4	C1-N2-C3-C4 -61°; N2-C3-C4-F5 -53°	5.2
5	C1-N2-C3-C4 176°; N2-C3-C4-F5 -63°	6.7

15
CNC[C@]1(F)CS1 conformer 1, 0.0 kJ/mol
C -0.82 -1.88 -0.94
N -0.16 -0.94 -0.05
C -0.43 0.43 -0.42
C 0.26 1.41 0.49
F 0.02 2.68 0.07
C 1.59 1.16 1.06
S 0.21 1.16 2.27
H -1.90 -1.73 -1.02
H -0.64 -2.90 -0.59
H -0.39 -1.79 -1.94
H -0.47 -1.08 0.90
H -0.05 0.60 -1.43
H -1.50 0.68 -0.43
H 2.25 2.01 1.13
H 2.04 0.19 0.88

15
CNC[C@]1(F)CS1 conformer 2, 2.4 kJ/mol
C -1.03 0.89 -1.18
N -1.37 0.71 0.22
C -0.69 -0.40 0.86
C 0.82 -0.32 0.85
F 1.24 0.88 1.36
C 1.65 -0.86 -0.23
S 1.76 -1.76 1.36
H 0.04 1.07 -1.37
H -1.60 1.72 -1.59
H -1.32 -0.01 -1.73
H -1.17 1.56 0.73
H -1.03 -0.46 1.90
H -0.98 -1.33 0.37
H 2.53 -0.30 -0.50
H 1.16 -1.40 -1.03

15
CNC[C@]1(F)CS1 conformer 3, 5.0 kJ/mol
C 0.53 2.07 0.07
N 0.29 1.05 1.08
C -0.60 -0.01 0.66
C -0.17 -0.83 -0.53
F -0.40 -0.19 -1.72
C -0.34 -2.29 -0.58
S 1.39 -1.72 -0.43
H 1.02 1.70 -0.84
H 1.15 2.86 0.50
H -0.42 2.51 -0.22
H 1.17 0.64 1.37
H -0.73 -0.69 1.50
H -1.57 0.42 0.42
H -0.59 -2.72 -1.54
H -0.74 -2.80 0.29

15
CNC[C@]1(F)CS1 conformer 4, 5.2 kJ/mol
C -0.28 1.44 -1.47
N -0.77 1.40 -0.10
C -0.04 0.51 0.78
C -0.05 -0.95 0.39
F -1.33 -1.40 0.22
C 0.88 -1.92 1.00
S 1.16 -1.61 -0.77
H 0.77 1.71 -1.47
H -0.83 2.21 -2.01
H -0.39 0.50 -2.02
H -1.75 1.16 -0.08
H -0.49 0.58 1.77
H 1.00 0.83 0.85
H 0.47 -2.90 1.23
H 1.64 -1.56 1.68

**CC(C)[C@H]1CNC[C@@H]1C=O**

conformer	shape	energy above the lowest (kJ/mol)
1	C1-C2-C4-C5 55°; C7-C8-C9-O10 132°	0.0
2	C1-C2-C4-C5 178°; C7-C8-C9-O10 -5°	0.7
3	C1-C2-C4-C5 -67°; C7-C8-C9-O10 -95°	4.4
4	C1-C2-C4-C5 -56°; C7-C8-C9-O10 120°	5.6
5	C1-C2-C4-C5 68°; C7-C8-C9-O10 141°	7.0

**CC[C@H](O)C[N+](=O)[O-]**

conformer	shape	energy above the lowest (kJ/mol)
1	C1-C2-C3-O4 -61°; C2-C3-O4-H15 174°; C2-C3-C5-N6 -173°; C3-C5-N6-O7 -13°; hydrogen bond O4-H···O7 2.12 Å	0.0
2	C1-C2-C3-O4 -60°; C2-C3-O4-H15 -75°; C2-C3-C5-N6 54°; C3-C5-N6-O7 -122°; hydrogen bond O4-H···O8 2.09 Å	2.5
3	C1-C2-C3-O4 -174°; C2-C3-O4-H15 -74°; C2-C3-C5-N6 52°; C3-C5-N6-O7 -121°; hydrogen bond O4-H···O8 2.12 Å	2.5
4	C1-C2-C3-O4 -169°; C2-C3-O4-H15 176°; C2-C3-C5-N6 -172°; C3-C5-N6-O7 -19°; hydrogen bond O4-H···O7 2.11 Å	2.8
5	C1-C2-C3-O4 62°; C2-C3-O4-H15 -179°; C2-C3-C5-N6 -167°; C3-C5-N6-O7 143°; hydrogen bond O4-H···O8 2.08 Å	2.9

17
CC[C@H](O)C[N+](=O)[O-] conformer 1, 0.0 kJ/mol
C -1.62 -1.43 1.11
C -0.20 -0.95 0.87
C -0.14 0.19 -0.14
O -0.65 -0.30 -1.37
C 1.29 0.66 -0.29
N 1.42 1.88 -1.15
O 0.46 2.23 -1.82
O 2.50 2.45 -1.13
H -2.24 -0.62 1.48
H -1.64 -2.23 1.84
H -2.06 -1.79 0.18
H 0.42 -1.77 0.49
H 0.25 -0.61 1.80
H -0.75 1.02 0.22
H -0.69 0.45 -1.96
H 1.75 0.93 0.65
H 1.90 -0.10 -0.79

17
CC[C@H](O)C[N+](=O)[O-] conformer 2, 2.5 kJ/mol
C 1.83 1.35 -0.15
C 0.54 0.74 0.37
C 0.29 -0.64 -0.22
O 0.18 -0.62 -1.63
C -0.91 -1.34 0.42
N -2.12 -0.47 0.36
O -2.67 -0.17 1.40
O -2.47 -0.09 -0.76
H 2.69 0.75 0.13
H 1.81 1.41 -1.24
H 1.98 2.35 0.25
H 0.57 0.66 1.46
H -0.30 1.39 0.12
H 1.15 -1.28 -0.01
H -0.69 -0.25 -1.84
H -0.74 -1.54 1.48
H -1.15 -2.25 -0.12

17
CC[C@H](O)C[N+](=O)[O-] conformer 3, 2.5 kJ/mol
C 0.19 0.52 -1.86
C -0.84 0.36 -0.75
C -0.55 -0.82 0.17
O -1.59 -1.02 1.11
C 0.80 -0.72 0.87
N 0.95 0.60 1.53
O 1.87 1.32 1.20
O 0.10 0.90 2.37
H 1.17 0.80 -1.48
H 0.29 -0.40 -2.44
H -0.12 1.31 -2.55
H -0.91 1.27 -0.16
H -1.83 0.19 -1.17
H -0.51 -1.73 -0.42
H -1.53 -0.31 1.76
H 1.63 -0.81 0.17
H 0.87 -1.47 1.65

17
CC[C@H](O)C[N+](=O)[O-] conformer 4, 2.8 kJ/mol
C 1.62 -1.38 -0.46
C 0.81 -0.92 0.74
C 0.09 0.40 0.53
O -0.40 0.82 1.79
C -1.05 0.23 -0.46
N -1.68 1.53 -0.86
O -1.50 2.51 -0.15
O -2.35 1.52 -1.88
H 2.35 -0.62 -0.74
H 2.17 -2.29 -0.22
H 1.00 -1.58 -1.33
H 1.46 -0.78 1.61
H 0.08 -1.68 1.03
H 0.79 1.14 0.13
H -0.80 1.68 1.66
H -1.86 -0.35 -0.01
H -0.75 -0.24 -1.39

**C=C[C@H](N/C=C\C=O)Oc1ccccc1**

conformer	shape	energy above the lowest (kJ/mol)
1	C1-C2-C3-N4 -14°; C2-C3-N4-C5 -68°; C3-N4-C5-C6 -175°; C5-C6-C7-O8 -1°; C2-C3-O9-C10 -167°; hydrogen bond N4-H···O8 1.89 Å	0.0
2	C1-C2-C3-N4 -22°; C2-C3-N4-C5 -61°; C3-N4-C5-C6 -165°; C5-C6-C7-O8 -2°; C2-C3-O9-C10 -166°; hydrogen bond N4-H···O8 1.92 Å	3.3
3	C1-C2-C3-N4 -115°; C2-C3-N4-C5 -79°; C3-N4-C5-C6 173°; C5-C6-C7-O8 0°; C2-C3-O9-C10 -166°; hydrogen bond N4-H···O8 1.87 Å	4.4
4	C1-C2-C3-N4 -115°; C2-C3-N4-C5 108°; C3-N4-C5-C6 -172°; C5-C6-C7-O8 -1°; C2-C3-O9-C10 -167°; hydrogen bond N4-H···O8 1.90 Å	4.9
5	C1-C2-C3-N4 -115°; C2-C3-N4-C5 165°; C3-N4-C5-C6 170°; C5-C6-C7-O8 1°; C2-C3-O9-C10 -84°; hydrogen bond N4-H···O8 1.91 Å	5.2

**COC(=O)c1cc(S)n[nH]1**

conformer	shape	energy above the lowest (kJ/mol)
1	C1-O2-C3-O4 0°; O2-C3-C5-C6 0°; C6-C7-S8-H15 180°	0.0
2	C1-O2-C3-O4 0°; O2-C3-C5-C6 0°; C6-C7-S8-H15 -1°	3.2
3	C1-O2-C3-O4 0°; O2-C3-C5-C6 180°; C6-C7-S8-H15 178°	3.9
4	C1-O2-C3-O4 0°; O2-C3-C5-C6 -179°; C6-C7-S8-H15 0°	6.7
5	C1-O2-C3-O4 0°; O2-C3-C5-C6 1°; C6-C7-S8-H15 2°	7.6

16
COC(=O)c1cc(S)n[nH]1 conformer 1, 0.0 kJ/mol
C -0.29 1.25 -2.95
O -0.54 0.68 -1.66
C 0.56 0.44 -0.95
O 1.69 0.65 -1.33
C 0.26 -0.14 0.36
C -0.91 -0.48 1.01
C -0.48 -0.99 2.25
S -1.51 -1.59 3.53
N 0.85 -0.97 2.36
N 1.27 -0.45 1.20
H 0.31 0.57 -3.55
H -1.27 1.39 -3.40
H 0.23 2.20 -2.85
H -1.92 -0.37 0.64
H -0.49 -1.89 4.34
H 2.25 -0.32 1.02

16
COC(=O)c1cc(S)n[nH]1 conformer 2, 3.2 kJ/mol
C 0.29 -1.78 -2.55
O 0.19 -1.25 -1.23
C 0.01 0.07 -1.18
O -0.08 0.79 -2.15
C -0.08 0.57 0.19
C -0.02 -0.03 1.43
C -0.18 1.04 2.34
S -0.20 1.03 4.09
N -0.33 2.20 1.71
N -0.27 1.89 0.41
H -0.63 -1.58 -3.10
H 0.43 -2.85 -2.42
H 1.13 -1.34 -3.08
H 0.13 -1.07 1.64
H -0.03 -0.29 4.20
H -0.36 2.60 -0.30

16
COC(=O)c1cc(S)n[nH]1 conformer 3, 3.9 kJ/mol
C 1.40 2.43 -1.60
O 0.55 1.34 -1.21
C 0.84 0.84 0.00
O 1.72 1.24 0.72
C -0.06 -0.27 0.34
C -0.11 -1.07 1.47
C -1.17 -1.96 1.21
S -1.73 -3.23 2.28
N -1.73 -1.74 0.02
N -1.04 -0.71 -0.49
H 1.06 2.72 -2.59
H 1.31 3.25 -0.90
H 2.44 2.10 -1.64
H 0.52 -1.00 2.33
H -2.72 -3.61 1.46
H -1.27 -0.34 -1.39

16
COC(=O)c1cc(S)n[nH]1 conformer 4, 6.7 kJ/mol
C 0.33 1.52 2.82
O 0.63 0.91 1.55
C -0.44 0.40 0.92
O -1.56 0.43 1.35
C -0.05 -0.20 -0.36
C -0.83 -0.82 -1.32
C 0.09 -1.18 -2.32
S -0.18 -2.01 -3.85
N 1.34 -0.82 -2.01
N 1.22 -0.22 -0.82
H -0.38 2.33 2.69
H 1.28 1.89 3.19
H -0.09 0.78 3.49
H -1.89 -0.98 -1.29
H -1.49 -2.14 -3.67
H 2.03 0.14 -0.36